## Bond dissociation enthalpies, calculated (isolated molecules, 298.15 K, from a machine-learned potential, ±2 kJ/mol)

### O=C(NC(Br)C1CC1)c1ccccc1

bond,radicals formed,bond dissociation enthalpy (kJ/mol)
C-H,O=C(NC(Br)C1CC1)c1c[c]ccc1 + [H] (hydrogen atom),472
C-H,O=C(NC(Br)C1CC1)c1cc[c]cc1 + [H] (hydrogen atom),472
C-H,O=C(NC(Br)C1CC1)c1[c]cccc1 + [H] (hydrogen atom),464
C-H,O=C(NC(Br)C1[CH]C1)c1ccccc1 + [H] (hydrogen atom),457
N-H,O=C([N]C(Br)C1CC1)c1ccccc1 + [H] (hydrogen atom),441
C-H,O=C(NC(Br)[C]1CC1)c1ccccc1 + [H] (hydrogen atom),435
C-C,O=[C]NC(Br)C1CC1 + [c]1ccccc1 (phenyl radical),428
C-C,O=C(N[CH]Br)c1ccccc1 + [CH]1CC1,402
C-H,O=C(N[C](Br)C1CC1)c1ccccc1 + [H] (hydrogen atom),401
C-N,O=[C]c1ccccc1 + [NH]C(Br)C1CC1,397
C-N,[NH]C(=O)c1ccccc1 + Br[CH]C1CC1,387
C-Br,O=C(N[CH]C1CC1)c1ccccc1 + [Br] (bromine atom),269

### O=C(NC(Br)[N+](=O)[O-])c1ccccc1

bond,radicals formed,bond dissociation enthalpy (kJ/mol)
C-H,O=C(NC(Br)[N+](=O)[O-])c1c[c]ccc1 + [H] (hydrogen atom),474
C-H,O=C(NC(Br)[N+](=O)[O-])c1cc[c]cc1 + [H] (hydrogen atom),473
C-H,O=C(NC(Br)[N+](=O)[O-])c1[c]cccc1 + [H] (hydrogen atom),465
N-H,O=C([N]C(Br)[N+](=O)[O-])c1ccccc1 + [H] (hydrogen atom),457
C-C,O=[C]NC(Br)[N+](=O)[O-] + [c]1ccccc1 (phenyl radical),437
C-N,O=[C]c1ccccc1 + [NH]C(Br)[N+](=O)[O-],396
C-H,O=C(N[C](Br)[N+](=O)[O-])c1ccccc1 + [H] (hydrogen atom),385
C-N,[NH]C(=O)c1ccccc1 + O=[N+]([O-])[CH]Br,384
C-Br,O=C(N[CH][N+](=O)[O-])c1ccccc1 + [Br] (bromine atom),218
C-N,O=C(N[CH]Br)c1ccccc1 + O=[N+][O-],215

### O=C(NC(C(=O)O)C(=O)O)c1ccccc1

bond,radicals formed,bond dissociation enthalpy (kJ/mol)
C-H,O=C(NC(C(=O)O)C(=O)O)c1c[c]ccc1 + [H] (hydrogen atom),472
O-H,[O]C(=O)C(NC(=O)c1ccccc1)C(=O)O + [H] (hydrogen atom),472
C-O,O=[C]C(NC(=O)c1ccccc1)C(=O)O + [OH] (hydroxyl radical),468
C-H,O=C(NC(C(=O)O)C(=O)O)c1[c]cccc1 + [H] (hydrogen atom),466
C-H,O=C(NC(C(=O)O)C(=O)O)c1cc[c]cc1 + [H] (hydrogen atom),464
N-H,O=C([N]C(C(=O)O)C(=O)O)c1ccccc1 + [H] (hydrogen atom),459
C-C,O=[C]NC(C(=O)O)C(=O)O + [c]1ccccc1 (phenyl radical),441
C-N,O=[C]c1ccccc1 + [NH]C(C(=O)O)C(=O)O,401
C-N,[NH]C(=O)c1ccccc1 + O=C(O)[CH]C(=O)O,368
C-H,O=C(O)[C](NC(=O)c1ccccc1)C(=O)O + [H] (hydrogen atom),327
C-C,O=C(O)[CH]NC(=O)c1ccccc1 + O=[C]O,307